## Deprotonation enthalpies (calculated, gas phase, 298.15 K, from a machine-learned potential, ±2 kJ/mol)

### CCc1nccc(N)n1

{"ion_formed": "CCc1nccc([NH-])n1", "atom": "N", "deprotonation_enthalpy_kj_per_mol": 1478.0}

### CCc1nccc(O)n1

{"ion_formed": "CCc1nccc([O-])n1", "atom": "O", "deprotonation_enthalpy_kj_per_mol": 1417.7}

### CCc1nccc(S(C)(=O)=O)n1

{"ion_formed": "[CH2-]S(=O)(=O)c1ccnc(CC)n1", "atom": "C", "deprotonation_enthalpy_kj_per_mol": 1495.1}